Bond lengths and angles (calculated, isolated molecules, atoms numbered as in the SMILES, hydrogens last)

**NC(=O)c1cnc(S(=O)(=O)Nc2cnno2)[nH]1**

| bond | length (Å) |
| --- | --- |
| N1-C2 | 1.351 |
| C2=O3 | 1.218 |
| C2-C4 | 1.477 |
| C4:C5 | 1.379 |
| C5:N6 | 1.366 |
| N6:C7 | 1.316 |
| C7-S8 | 1.753 |
| S8=O9 | 1.422 |
| S8=O10 | 1.415 |
| S8-N11 | 1.646 |
| N11-C12 | 1.383 |
| C12:C13 | 1.361 |
| C13:N14 | 1.373 |
| N14:N15 | 1.243 |
| N15:O16 | 1.478 |
| C7:N17 | 1.348 |
| N17:C4 | 1.364 |
| O16:C12 | 1.320 |

| angle | value (degrees) |
| --- | --- |
| N1-C2-O3 | 123.8 |
| N1-C2-C4 | 116.2 |
| O3-C2-C4 | 120.0 |
| C2-C4-C5 | 136.4 |
| C2-C4-N17 | 118.1 |
| C5-C4-N17 | 105.5 |
| C4-C5-N6 | 110.5 |
| C5-N6-C7 | 104.4 |
| N6-C7-S8 | 124.9 |
| N6-C7-N17 | 113.0 |
| S8-C7-N17 | 122.1 |
| C7-S8-O9 | 105.1 |
| C7-S8-O10 | 110.2 |
| C7-S8-N11 | 103.6 |

**CC(=O)Cc1cc(C(=O)O)on1**

| bond | length (Å) |
| --- | --- |
| C1-C2 | 1.504 |
| C2=O3 | 1.209 |
| C2-C4 | 1.522 |
| C4-C5 | 1.488 |
| C5:C6 | 1.420 |
| C6:C7 | 1.355 |
| C7-C8 | 1.473 |
| C8=O9 | 1.202 |
| C8-O10 | 1.339 |
| C7:O11 | 1.345 |
| O11:N12 | 1.383 |
| N12:C5 | 1.313 |

| angle | value (degrees) |
| --- | --- |
| C1-C2-O3 | 122.6 |
| C1-C2-C4 | 115.4 |
| O3-C2-C4 | 122.0 |
| C2-C4-C5 | 113.9 |
| C4-C5-C6 | 129.7 |
| C4-C5-N12 | 118.9 |
| C6-C5-N12 | 111.4 |
| C5-C6-C7 | 103.2 |
| C6-C7-C8 | 129.8 |
| C6-C7-O11 | 110.8 |
| C8-C7-O11 | 119.4 |
| C7-C8-O9 | 122.9 |
| C7-C8-O10 | 112.6 |
| O9-C8-O10 | 124.4 |

**CC(C)(C)C1CCN(S(C)(=O)=O)CC1**

| bond | length (Å) |
| --- | --- |
| C1-C2 | 1.530 |
| C2-C3 | 1.530 |
| C2-C4 | 1.529 |
| C2-C5 | 1.548 |
| C5-C6 | 1.530 |
| C6-C7 | 1.521 |
| C7-N8 | 1.463 |
| N8-S9 | 1.635 |
| S9-C10 | 1.769 |
| S9=O11 | 1.427 |
| S9=O12 | 1.427 |
| N8-C13 | 1.463 |
| C13-C14 | 1.521 |
| C14-C5 | 1.530 |

| angle | value (degrees) |
| --- | --- |
| C1-C2-C3 | 107.7 |
| C1-C2-C4 | 108.8 |
| C1-C2-C5 | 109.5 |
| C3-C2-C4 | 108.8 |
| C3-C2-C5 | 109.6 |
| C4-C2-C5 | 112.3 |
| C2-C5-C6 | 114.0 |
| C2-C5-C14 | 114.1 |
| C6-C5-C14 | 108.3 |
| C5-C6-C7 | 111.4 |
| C6-C7-N8 | 109.5 |
| C7-N8-S9 | 117.2 |
| C7-N8-C13 | 113.4 |
| S9-N8-C13 | 117.2 |

**CCC[C@@H](O)[C@H](O)CN**

| bond | length (Å) |
| --- | --- |
| C1-C2 | 1.521 |
| C2-C3 | 1.523 |
| C3-C4 | 1.515 |
| C4-O5 | 1.416 |
| C4-C6 | 1.528 |
| C6-O7 | 1.421 |
| C6-C8 | 1.523 |
| C8-N9 | 1.466 |

| angle | value (degrees) |
| --- | --- |
| C1-C2-C3 | 112.0 |
| C2-C3-C4 | 112.9 |
| C3-C4-O5 | 107.9 |
| C3-C4-C6 | 113.2 |
| O5-C4-C6 | 108.6 |
| C4-C6-O7 | 109.0 |
| C4-C6-C8 | 114.2 |
| O7-C6-C8 | 108.9 |
| C6-C8-N9 | 109.0 |